Proton affinities, computed (isolated molecules, 298.15 K, ±0.02 eV)

C=CC(O)(C#N)CF

ion formed: atom | proton affinity (eV)
- C=CC(O)(C#[NH+])CF: N | 8.087
- C=CC([OH2+])(C#N)CF: O | 7.546

C=CCC(C)(O)C#N

- C=CCC(C)(O)C#[NH+]: N | 8.261
- C=CCC(C)([OH2+])C#N: O | 7.851

CC#CC(O)(C#N)CS

- CC#CC(O)(C#[NH+])CS: N | 8.163
- CC#CC(O)(C#N)C[SH2+]: S | 8.150
- CC#CC([OH2+])(C#N)CS: O | 7.904